## Reaction thermochemistry (calculated, isolated molecules, 298.15 K, ±2 kJ/mol)

reaction	heat of reaction (kJ/mol)	ΔG (kJ/mol)
C=CCCC#CCF + O (water) = CC(O)CCC#CCF	-56.0	-8.4
C=CCCC#CCF + BrBr (bromine) = FCC#CCCC(Br)CBr	-127.7	-76.4
CC#CB(O)O + C (methane) = C#CB(O)O (dihydroxyborylacetylene) + CC (ethane)	33.9	35.1
CC#CB(O)O + [H][H] (hydrogen) = CC=CB(O)O	-140.7	-100.6
CC#CC + C (methane) = C#CC (propyne) + CC (ethane)	27.0	27.2
CC#CC + [H][H] (hydrogen) = CC=CC	-159.2	-121.1
CC#CC#CC + ClCl (chlorine) = CC#CC#CCCl + Cl (hydrogen chloride)	-98.4	-101.5
CC#CC#CC + C (methane) = C#CC#CC (propynylacetylene) + CC (ethane)	32.2	32.5